**Calculated conformers (isolated molecules, atoms numbered as in the SMILES, hydrogens last, ±0.1 kcal/mol)**

**CS[C@@H]1S[C@@]2(O)C[C@H](C(=O)Oc3ccncn3)[C@H]2c2cnncc21**

{"conformer": "1", "shape": "C1-S2-C3-S4 -60°; S4-C5-O6-H29 -57°; C7-C8-C9-O10 -110°; C8-C9-O11-C12 -179°; C9-O11-C12-C13 -48°", "delta_e_kcal_per_mol": 0.00}
{"conformer": "2", "shape": "C1-S2-C3-S4 98°; S4-C5-O6-H29 22°; C7-C8-C9-O10 -17°; C8-C9-O11-C12 159°; C9-O11-C12-C13 117°", "delta_e_kcal_per_mol": 2.87}
{"conformer": "3", "shape": "C1-S2-C3-S4 98°; S4-C5-O6-H29 24°; C7-C8-C9-O10 -113°; C8-C9-O11-C12 -179°; C9-O11-C12-C13 41°", "delta_e_kcal_per_mol": 3.69}
{"conformer": "4", "shape": "C1-S2-C3-S4 98°; S4-C5-O6-H29 25°; C7-C8-C9-O10 -15°; C8-C9-O11-C12 175°; C9-O11-C12-C13 -47°", "delta_e_kcal_per_mol": 4.26}

**CS[C@@H]1S[C@]2(O)C[C@@H](C(=O)Oc3ccncn3)[C@H]2c2cnncc21**

{"conformer": "1", "shape": "C1-S2-C3-S4 73°; S4-C5-O6-H29 -173°; C7-C8-C9-O10 18°; C8-C9-O11-C12 -178°; C9-O11-C12-C13 94°; hydrogen bond O6-H···O10 1.87 Å", "delta_e_kcal_per_mol": 0.00}
{"conformer": "2", "shape": "C1-S2-C3-S4 -57°; S4-C5-O6-H29 -177°; C7-C8-C9-O10 30°; C8-C9-O11-C12 -169°; C9-O11-C12-C13 -108°; hydrogen bond O6-H···O10 1.87 Å", "delta_e_kcal_per_mol": 0.30}
{"conformer": "3", "shape": "C1-S2-C3-S4 73°; S4-C5-O6-H29 -178°; C7-C8-C9-O10 25°; C8-C9-O11-C12 -169°; C9-O11-C12-C13 -60°; hydrogen bond O6-H···O10 1.88 Å", "delta_e_kcal_per_mol": 0.74}
{"conformer": "4", "shape": "C1-S2-C3-S4 73°; S4-C5-O6-H29 -64°; C7-C8-C9-O10 152°; C8-C9-O11-C12 175°; C9-O11-C12-C13 -50°", "delta_e_kcal_per_mol": 1.46}

**O=C(O)CNC(F)F**

{"conformer": "1", "shape": "O1-C2-O3-H9 1°; O1-C2-C4-N5 14°; C2-C4-N5-C6 -156°; C4-N5-C6-F7 -63°", "delta_e_kcal_per_mol": 0.00}
{"conformer": "2", "shape": "O1-C2-O3-H9 0°; O1-C2-C4-N5 14°; C2-C4-N5-C6 95°; C4-N5-C6-F7 69°", "delta_e_kcal_per_mol": 0.12}
{"conformer": "3", "shape": "O1-C2-O3-H9 0°; O1-C2-C4-N5 20°; C2-C4-N5-C6 90°; C4-N5-C6-F7 -60°", "delta_e_kcal_per_mol": 1.30}
{"conformer": "4", "shape": "O1-C2-O3-H9 -2°; O1-C2-C4-N5 151°; C2-C4-N5-C6 -79°; C4-N5-C6-F7 -68°", "delta_e_kcal_per_mol": 1.77}
{"conformer": "5", "shape": "O1-C2-O3-H9 0°; O1-C2-C4-N5 152°; C2-C4-N5-C6 176°; C4-N5-C6-F7 63°", "delta_e_kcal_per_mol": 2.21}

**Oc1cccc(COC(F)(F)F)c1**

{"conformer": "1", "shape": "H14-O1-C2-C3 -179°; C5-C6-C7-O8 142°; C6-C7-O8-C9 179°; C7-O8-C9-F10 -60°", "delta_e_kcal_per_mol": 0.00}
{"conformer": "2", "shape": "H14-O1-C2-C3 0°; C5-C6-C7-O8 -75°; C6-C7-O8-C9 173°; C7-O8-C9-F10 58°", "delta_e_kcal_per_mol": 0.20}
{"conformer": "3", "shape": "H14-O1-C2-C3 0°; C5-C6-C7-O8 44°; C6-C7-O8-C9 -179°; C7-O8-C9-F10 -61°", "delta_e_kcal_per_mol": 0.26}
{"conformer": "4", "shape": "H14-O1-C2-C3 -179°; C5-C6-C7-O8 61°; C6-C7-O8-C9 180°; C7-O8-C9-F10 59°", "delta_e_kcal_per_mol": 0.44}
{"conformer": "5", "shape": "H14-O1-C2-C3 178°; C5-C6-C7-O8 -129°; C6-C7-O8-C9 95°; C7-O8-C9-F10 67°", "delta_e_kcal_per_mol": 0.59}

**NC(=O)[C@@H](Br)CS**

{"conformer": "1", "shape": "H8-N1-C2-O3 12°; N1-C2-C4-Br5 72°; C2-C4-C6-S7 70°; C4-C6-S7-H13 -72°", "delta_e_kcal_per_mol": 0.00}
{"conformer": "2", "shape": "H8-N1-C2-O3 173°; N1-C2-C4-Br5 12°; C2-C4-C6-S7 -59°; C4-C6-S7-H13 78°", "delta_e_kcal_per_mol": 0.86}
{"conformer": "3", "shape": "H8-N1-C2-O3 -2°; N1-C2-C4-Br5 -3°; C2-C4-C6-S7 165°; C4-C6-S7-H13 67°", "delta_e_kcal_per_mol": 1.13}
{"conformer": "4", "shape": "H8-N1-C2-O3 11°; N1-C2-C4-Br5 80°; C2-C4-C6-S7 69°; C4-C6-S7-H13 84°", "delta_e_kcal_per_mol": 1.69}
{"conformer": "5", "shape": "H8-N1-C2-O3 -168°; N1-C2-C4-Br5 -31°; C2-C4-C6-S7 73°; C4-C6-S7-H13 -50°", "delta_e_kcal_per_mol": 1.70}

**COC(=O)C[C@@H](C)C(F)(F)F**

{"conformer": "1", "shape": "C1-O2-C3-O4 1°; O2-C3-C5-C6 -165°; C3-C5-C6-C7 71°; C5-C6-C8-F9 -61°", "delta_e_kcal_per_mol": 0.00}
{"conformer": "2", "shape": "C1-O2-C3-O4 0°; O2-C3-C5-C6 57°; C3-C5-C6-C7 60°; C5-C6-C8-F9 -62°", "delta_e_kcal_per_mol": 1.05}
{"conformer": "3", "shape": "C1-O2-C3-O4 -3°; O2-C3-C5-C6 -108°; C3-C5-C6-C7 -62°; C5-C6-C8-F9 -68°", "delta_e_kcal_per_mol": 2.29}
{"conformer": "4", "shape": "C1-O2-C3-O4 2°; O2-C3-C5-C6 72°; C3-C5-C6-C7 -68°; C5-C6-C8-F9 51°", "delta_e_kcal_per_mol": 3.38}